Calculated enthalpies of homolysis (gas phase, 298.15 K, some bonds left out, machine-learned potential, ±0.4 kcal/mol):

COC(=O)CC1CCC1:

bond	radicals formed	enthalpy of homolysis (kcal/mol)
C-H	COC(=O)CC1[CH]CC1 + [H]	100.4
C-O	C[O] + O=[C]CC1CCC1	100.1
C-H	COC(=O)CC1C[CH]C1 + [H]	100.1
C-H	[CH2]OC(=O)CC1CCC1 + [H]	99.3
C-H	COC(=O)C[C]1CCC1 + [H]	98.7
C-H	COC(=O)[CH]C1CCC1 + [H]	93.3
C-C	CO[C]=O + [CH2]C1CCC1	93.0
C-O	[CH3] + [O]C(=O)CC1CCC1	87.4
C-C	[CH2]C(=O)OC + [CH]1CCC1	87.1

COC(=O)CCC(C)=O:

bond	radicals formed	enthalpy of homolysis (kcal/mol)
C-O	C[O] + CC(=O)CC[C]=O	101.3
C-H	[CH2]OC(=O)CCC(C)=O + [H]	99.6
C-H	[CH2]C(=O)CCC(=O)OC + [H]	97.5
C-H	COC(=O)[CH]CC(C)=O + [H]	95.8
C-C	CO[C]=O + [CH2]CC(C)=O	95.3
C-H	COC(=O)C[CH]C(C)=O + [H]	93.8
C-O	[CH3] + CC(=O)CCC([O])=O	88.6
C-C	COC(=O)CC[C]=O + [CH3]	86.0
C-C	[CH2]CC(=O)OC + C[C]=O	85.3
C-C	[CH2]C(=O)OC + [CH2]C(C)=O	82.2

COC(=O)CCCl:

bond	radicals formed	enthalpy of homolysis (kcal/mol)
C-O	C[O] + O=[C]CCCl	100.8
C-H	[CH2]OC(=O)CCCl + [H]	99.7
C-H	COC(=O)C[CH]Cl + [H]	98.1
C-H	COC(=O)[CH]CCl + [H]	95.2
C-C	CO[C]=O + [CH2]CCl	92.9
C-O	[CH3] + [O]C(=O)CCCl	89.0
C-C	[CH2]C(=O)OC + [CH2]Cl	84.6
C-Cl	[CH2]CC(=O)OC + [Cl]	84.3

COC(=O)CF:

bond	radicals formed	enthalpy of homolysis (kcal/mol)
C-F	[CH2]C(=O)OC + [F]	104.2
C-H	[CH2]OC(=O)CF + [H]	99.8
C-O	C[O] + O=[C]CF	99.7
C-H	COC(=O)[CH]F + [H]	93.4
C-C	CO[C]=O + [CH2]F	90.9
C-O	[CH3] + [O]C(=O)CF	89.5

COC(=O)C[SiH3]:

bond	radicals formed	enthalpy of homolysis (kcal/mol)
C-O	C[O] + O=[C]C[SiH3]	99.7
C-H	[CH2]OC(=O)C[SiH3] + [H]	99.3
C-H	COC(=O)[CH][SiH3] + [H]	96.2
Si-H	COC(=O)C[SiH2] + [H]	93.0
C-C	CO[C]=O + [CH2][SiH3]	92.4
C-O	[CH3] + [O]C(=O)C[SiH3]	87.2
C-Si	[CH2]C(=O)OC + [SiH3]	83.7

COCC(=O)C(=O)O:

bond	radicals formed	enthalpy of homolysis (kcal/mol)
C-O	COCC(=O)[C]=O + [OH]	106.0
C-H	[CH2]OCC(=O)C(=O)O + [H]	97.4
C-O	[CH3] + [O]CC(=O)C(=O)O	85.6
C-C	[CH2]OC + O=[C]C(=O)O	81.5
C-C	COC[C]=O + O=[C]O	79.4
C-H	CO[CH]C(=O)C(=O)O + [H]	79.0
C-O	C[O] + [CH2]C(=O)C(=O)O	75.1

COCC(=O)CF:

bond	radicals formed	enthalpy of homolysis (kcal/mol)
C-F	[CH2]C(=O)COC + [F]	102.1
C-H	[CH2]OCC(=O)CF + [H]	97.5
C-H	COCC(=O)[CH]F + [H]	91.3
C-O	[CH3] + [O]CC(=O)CF	84.0
C-H	CO[CH]C(=O)CF + [H]	83.4
C-C	COC[C]=O + [CH2]F	81.9
C-C	[CH2]OC + O=[C]CF	79.2
C-O	C[O] + [CH2]C(=O)CF	76.1

COCCC=O:

bond	radicals formed	enthalpy of homolysis (kcal/mol)
C-H	[CH2]OCCC=O + [H]	96.5
C-H	CO[CH]CC=O + [H]	94.8
C-H	COC[CH]C=O + [H]	91.8
C-H	COCC[C]=O + [H]	89.6
C-O	C[O] + [CH2]CC=O	85.4
C-O	[CH3] + [O]CCC=O	84.4
C-C	[CH2]COC + [CH]=O	84.1
C-C	[CH2]OC + [CH2]C=O	79.7